**Enthalpies of homolysis (computed, isolated molecules, 298.15 K, ±0.02 eV)**

**N#CC1CCN(C(F)(F)F)C1**

| bond | radicals formed | enthalpy of homolysis (eV) |
| --- | --- | --- |
| C-C | [C]#N + FC(F)(F)N1C[CH]CC1 | 5.037 |
| C-N | N#CC1CC[N]C1 + F[C](F)F | 4.034 |
| C-F | N#CC1CCN([C](F)F)C1 + [F] | 5.427 |
| C-H | N#C[C]1CCN(C(F)(F)F)C1 + [H] | 3.864 |
| C-H | N#CC1[CH]CN(C(F)(F)F)C1 + [H] | 4.316 |
| C-H | N#CC1C[CH]N(C(F)(F)F)C1 + [H] | 4.074 |
| C-H | N#CC1[CH]N(C(F)(F)F)CC1 + [H] | 4.072 |

**N#CC1CCN(C(N)=O)C1**

| bond | radicals formed | enthalpy of homolysis (eV) |
| --- | --- | --- |
| C-C | [C]#N + NC(=O)N1C[CH]CC1 | 5.120 |
| C-N | N#CC1CC[N]C1 + N[C]=O | 3.820 |
| C-N | N#CC1CCN([C]=O)C1 + [NH2] | 4.217 |
| C-H | N#C[C]1CCN(C(N)=O)C1 + [H] | 3.932 |
| C-H | N#CC1[CH]CN(C(N)=O)C1 + [H] | 4.373 |
| C-H | N#CC1C[CH]N(C(N)=O)C1 + [H] | 3.974 |
| N-H | N#CC1CCN(C([NH])=O)C1 + [H] | 4.685 |
| C-H | N#CC1[CH]N(C(N)=O)CC1 + [H] | 3.975 |